Computed geometry (isolated molecules, Å, at the energy minimum)

O=[N+]([O-])[C@H]1C[C@H]2CCNCS[C@H]2[C@@]1(F)/C=N/O, C9H14FN3O3S:

Rotational constants (GHz): 0.717, 0.316, 0.286

31
O=[N+]([O-])[C@H]1C[C@H]2CCNCS[C@H]2[C@@]1(F)/C=N/O
O 1.9164 -1.9380 0.9265
N 2.3513 -1.7524 -0.1994
O 3.2713 -2.3651 -0.7135
C 1.6542 -0.7326 -1.0404
C 0.2590 -1.2623 -1.4182
C -0.7249 -0.1153 -1.1519
C -2.1562 -0.6016 -0.9561
C -3.1162 0.4069 -0.3042
N -3.2070 0.3602 1.1504
C -2.0648 0.8019 1.8934
S -0.4708 -0.0860 1.6567
C -0.0943 0.6284 0.0331
C 1.3938 0.6081 -0.3175
F 1.5181 1.5607 -1.3525
C 2.3327 1.0317 0.7637
N 3.5332 0.6205 0.6956
O 4.3115 1.1559 1.7095
H 2.3094 -0.5599 -1.8855
H 0.2265 -1.6223 -2.4436
H 0.0133 -2.0912 -0.7532
H -0.7011 0.5785 -1.9965
H -2.5511 -0.8851 -1.9344
H -2.1500 -1.5086 -0.3471
H -4.1225 0.2294 -0.6823
H -2.8528 1.4281 -0.5924
H -3.4754 -0.5689 1.4461
H -2.2734 0.7018 2.9566
H -1.8777 1.8545 1.6772
H -0.4070 1.6728 0.0768
H 1.9909 1.7130 1.5363
H 5.1637 0.7367 1.5670

O=[N+]([O-])[C@H]1C[C@@H]2CCNCS[C@H]2[C@]1(F)/C=N\O, C9H14FN3O3S:

Rotational constants (GHz): 0.645, 0.349, 0.288

31
O=[N+]([O-])[C@H]1C[C@@H]2CCNCS[C@H]2[C@]1(F)/C=N\O
O -2.0671 2.6113 2.3788
N -1.7726 1.4332 2.2558
O -2.4928 0.4908 2.5300
C -0.4059 1.1699 1.6860
C 0.0408 -0.2901 1.7645
C -0.0176 -0.8134 0.3252
C 0.7981 -2.0718 0.0636
C 0.2287 -2.9389 -1.0614
N 0.2363 -2.4018 -2.4119
C -0.4790 -1.1782 -2.6384
S 0.3916 0.3876 -2.2530
C 0.4275 0.4294 -0.4479
C -0.4509 1.5212 0.1725
F -1.7532 1.3208 -0.2689
C -0.1075 2.9378 -0.1795
N 0.9677 3.5698 0.0789
O 1.8829 2.7759 0.7935
H 0.2472 1.8552 2.2126
H -0.5818 -0.8619 2.4471
H 1.0710 -0.3187 2.1225
H -1.0660 -1.0112 0.0889
H 0.8040 -2.6823 0.9712
H 1.8386 -1.8077 -0.1470
H -0.8071 -3.1848 -0.8131
H 0.7728 -3.8829 -1.0944
H 1.1790 -2.3249 -2.7685
H -0.6748 -1.0600 -3.7038
H -1.4371 -1.2067 -2.1234
H 1.4577 0.6531 -0.1676
H -0.8503 3.5005 -0.7275
H 2.6198 3.3790 0.9153

O=[N+]([O-])[C@H]1C[C@H]2CN[C@H]2CC[C@@H]1[C@H](O)c1ccc[nH]1, C13H19N3O3:

Rotational constants (GHz): 0.543, 0.281, 0.242

38
O=[N+]([O-])[C@H]1C[C@H]2CN[C@H]2CC[C@@H]1[C@H](O)c1ccc[nH]1
O -1.7599 -0.3238 -2.9204
N -0.6600 -0.6040 -2.4823
O 0.0965 -1.4333 -2.9820
C -0.2066 0.1127 -1.2345
C -0.2787 1.6104 -1.5295
C 0.6919 2.4214 -0.6960
C 0.3999 3.9304 -0.5671
N 0.6767 3.8457 0.8846
C 0.5911 2.3674 0.8482
C -0.6804 1.7515 1.3971
C -0.6760 0.2281 1.2749
C -1.0991 -0.3481 -0.0778
C -1.1723 -1.8875 -0.0021
O -2.1885 -2.1735 0.9457
C 0.1147 -2.5544 0.3776
C 0.5888 -2.9463 1.6103
C 1.8678 -3.5328 1.4079
C 2.1331 -3.4767 0.0621
N 1.0627 -2.8881 -0.5545
H 0.8226 -0.2156 -1.0936
H -1.3038 1.9487 -1.3779
H -0.0512 1.7746 -2.5847
H 1.7138 2.2364 -1.0249
H 1.0578 4.6114 -1.1042
H -0.6384 4.1671 -0.8161
H -0.0166 4.2868 1.4748
H 1.4434 1.8944 1.3417
H -1.5607 2.1825 0.9108
H -0.7490 2.0165 2.4551
H 0.3196 -0.1463 1.5284
H -1.3592 -0.1983 2.0076
H -2.1141 -0.0093 -0.3045
H -1.4809 -2.2658 -0.9836
H -2.1378 -3.1112 1.1461
H 0.0721 -2.8181 2.5458
H 2.5137 -3.9499 2.1602
H 2.9828 -3.8126 -0.5044
H 0.9840 -2.6904 -1.5389